**Reaction energies (computed, isolated molecules, 298.15 K, ±3 kJ/mol)**

reaction: type | reaction enthalpy (kJ/mol)
- CN(C)C1CCC(Br)C1 + ammonia, N → CN(C)C1CCC(N)C1 + hydrogen bromide, Br: exchange of bromine for amino | 24.1
- CN(C)C1CCC(Br)C1 → CN(C)C1C=CCC1 + hydrogen bromide, Br: loss of hydrogen bromide | 70.6
- CN(C)C1CCC(Br)C1 + hydrogen chloride, Cl → CN(C)C1CCC(Cl)C1 + hydrogen bromide, Br: exchange of bromine for chlorine | 8.0
- CN(C)C1CCC(Br)C1 + chlorine, ClCl → CN(C)C1(Cl)CCC(Br)C1 + hydrogen chloride, Cl: chlorination of a saturated carbon | -154.2
- CN(C)C1CCC(Br)C1 + chlorine, ClCl → CN(CCl)C1CCC(Br)C1 + hydrogen chloride, Cl: chlorination of a saturated carbon | -143.1
- CN(C)C1CCC(Br)C1 → CN(C)C1CC=CC1 + hydrogen bromide, Br: loss of hydrogen bromide | 67.3
- CN(C)C1CCC(C(F)(F)F)C1 + methane, C → CC1CCC(N(C)C)C1 + fluoroform, FC(F)F: exchange of groups with methane | 44.3
- CN(C)C1CCC(C(F)(F)F)C1 + chlorine, ClCl → CN(CCl)C1CCC(C(F)(F)F)C1 + hydrogen chloride, Cl: chlorination of a saturated carbon | -144.2
- CN(C)C1CCC(C(F)(F)F)C1 + chlorine, ClCl → CN(C)C1CCC(C(F)(F)F)C1Cl + hydrogen chloride, Cl: chlorination of a saturated carbon | -117.0
- CN(C)C1CCC(C=O)C1 + water, O → CN(C)C1CCC(C(O)O)C1: hydration of the carbonyl group | -29.5
- CN(C)C1CCC(C=O)C1 + hydrogen peroxide, OO → CN(C)C1CCC(C(=O)O)C1 + water, O: oxidation of the C(=O)-H group with hydrogen peroxide | -370.8
- CN(C)C1CCC(C=O)C1 + hydrogen, [H][H] → CN(C)C1CCC(CO)C1: hydrogenation of the C=O bond | -68.8
- CN(C)C1CCC(C=O)C1 + chlorine, ClCl → CN(C)C1CCC(C=O)C1Cl + hydrogen chloride, Cl: chlorination of a saturated carbon | -128.0
- CN(C)C1CCC(C=O)C1 + methane, C → formaldehyde, C=O + CC1CCC(N(C)C)C1: exchange of groups with methane | 44.7
- CN(C)C1CCC(C=O)C1 + methylamine, CN → CN=CC1CCC(N(C)C)C1 + water, O: imine formation with methylamine | -18.1
- CN(C)C1CCC(C=O)C1 + hydroxylamine, NO → CN(C)C1CCC(C=NO)C1 + water, O: oxime formation | -53.8
- CN(C)C1CCC(C=O)C1 + hydrogen cyanide, C#N → CN(C)C1CCC(C(O)C#N)C1: addition of hydrogen cyanide to the carbonyl group | -58.7
- CN(C)C1CCC(Cl)C1 → CN(C)C1CC=CC1 + hydrogen chloride, Cl: loss of hydrogen chloride | 59.4
- CN(C)C1CCC(Cl)C1 + chlorine, ClCl → CN(C)C1CCC(Cl)(Cl)C1 + hydrogen chloride, Cl: chlorination of a saturated carbon | -119.8
- CN(C)C1CCC(Cl)C1 → CN(C)C1C=CCC1 + hydrogen chloride, Cl: loss of hydrogen chloride | 62.6
- CN(C)C1CCC(Cl)C1 + water, O → CN(C)C1CCC(O)C1 + hydrogen chloride, Cl: exchange of chlorine for hydroxyl | 18.4
- CN(C)C1CCC(Cl)C1 + chlorine, ClCl → CN(C)C1CCC(Cl)C1Cl + hydrogen chloride, Cl: chlorination of a saturated carbon | -122.8
- CN(C)C1CCC(F)C1 + chlorine, ClCl → CN(C)C1CC(F)CC1Cl + hydrogen chloride, Cl: chlorination of a saturated carbon | -124.0
- CN(C)C1CCC(F)C1 + chlorine, ClCl → CN(C)C1CCC(F)C1Cl + hydrogen chloride, Cl: chlorination of a saturated carbon | -122.4
- CN(C)C1CCC(N)C1 + chlorine, ClCl → CN(C)C1CC(N)C(Cl)C1 + hydrogen chloride, Cl: chlorination of a saturated carbon | -136.2
- CN(C)C1CCC(N)C1 + chlorine, ClCl → CN(C)C1CCC(N)C1Cl + hydrogen chloride, Cl: chlorination of a saturated carbon | -131.6